# Bond dissociation enthalpies (calculated, isolated molecules, 298.15 K, machine-learned potential, ±0.6 kcal/mol)

## C=CC(O)Oc1ccccc1

bond	radicals formed	bond dissociation enthalpy (kcal/mol)
C-C	[CH]=C + O[CH]Oc1ccccc1	98.9
C-O	C=C[CH]Oc1ccccc1 + [OH]	84.3
C-O	C=C[CH]O + [O]c1ccccc1	54.5
C-O	C=CC([O])O + [c]1ccccc1	101.3
C-H	[CH]=CC(O)Oc1ccccc1 + [H]	111.9
C-H	C=[C]C(O)Oc1ccccc1 + [H]	111.0
C-H	C=C[C](O)Oc1ccccc1 + [H]	83.9
O-H	C=CC([O])Oc1ccccc1 + [H]	107.4
C-H	C=CC(O)Oc1[c]cccc1 + [H]	113.1
C-H	C=CC(O)Oc1c[c]ccc1 + [H]	112.4
C-H	C=CC(O)Oc1cc[c]cc1 + [H]	113.6

## NC(=O)CNC(=O)c1cccc(N)c1

bond	radicals formed	bond dissociation enthalpy (kcal/mol)
C-N	[NH2] + Nc1cccc(C(=O)NC[C]=O)c1	101.6
C-C	N[C]=O + [CH2]NC(=O)c1cccc(N)c1	82.2
C-N	[CH2]C(N)=O + [NH]C(=O)c1cccc(N)c1	93.2
C-N	[NH]CC(N)=O + Nc1cccc([C]=O)c1	96.1
C-C	NC(=O)CN[C]=O + Nc1c[c]ccc1	103.0
C-N	NC(=O)CNC(=O)c1c[c]ccc1 + [NH2]	105.1
N-H	[NH]C(=O)CNC(=O)c1cccc(N)c1 + [H]	113.8
C-H	NC(=O)[CH]NC(=O)c1cccc(N)c1 + [H]	84.5
N-H	NC(=O)C[N]C(=O)c1cccc(N)c1 + [H]	107.2
C-H	NC(=O)CNC(=O)c1[c]ccc(N)c1 + [H]	112.0
C-H	NC(=O)CNC(=O)c1c[c]cc(N)c1 + [H]	112.8
C-H	NC(=O)CNC(=O)c1cc[c]c(N)c1 + [H]	113.5
N-H	[NH]c1cccc(C(=O)NCC(N)=O)c1 + [H]	92.1
C-H	NC(=O)CNC(=O)c1[c]c(N)ccc1 + [H]	112.2

## NCc1ccc(-c2ccc(F)cc2)o1

bond	radicals formed	bond dissociation enthalpy (kcal/mol)
C-N	[NH2] + [CH2]c1ccc(-c2ccc(F)cc2)o1	68.4
C-C	[CH2]N + Fc1ccc(-c2cc[c]o2)cc1	105.1
C-C	NCc1cc[c]o1 + Fc1cc[c]cc1	128.2
C-F	NCc1ccc(-c2cc[c]cc2)o1 + [F]	126.6
N-H	[NH]Cc1ccc(-c2ccc(F)cc2)o1 + [H]	101.2
C-H	N[CH]c1ccc(-c2ccc(F)cc2)o1 + [H]	79.4
C-H	NCc1[c]cc(-c2ccc(F)cc2)o1 + [H]	119.9
C-H	NCc1c[c]c(-c2ccc(F)cc2)o1 + [H]	119.4
C-H	NCc1ccc(-c2[c]cc(F)cc2)o1 + [H]	113.1
C-H	NCc1ccc(-c2c[c]c(F)cc2)o1 + [H]	115.2